Calculated heats of reaction (gas phase, 298.15 K, machine-learned potential, ±0.05 eV)

reaction: heat of reaction (eV), ΔG (eV), log10 K
CSc1cccc(C#Cc2c(N)ccc(S(N)(=O)=O)c2O)c1 + nitric acid (O[N+](=O)[O-]) → CSc1cccc(C#Cc2c(N)cc([N+](=O)[O-])c(S(N)(=O)=O)c2O)c1 + water (O): -1.037, -0.936, 15.8
CSc1cccc(C#Cc2c(N)ccc(S(N)(=O)=O)c2O)c1 + nitric acid (O[N+](=O)[O-]) → CSc1cccc(C#Cc2c(N)ccc(S(N)(=O)=O)c2O)c1[N+](=O)[O-] + water (O): -1.114, -1.066, 18.0
CSc1cccc(N(C)Cc2cc(C(C)C)ccn2)c1 + chlorine (ClCl) → CC(C)c1ccnc(CN(C)c2cccc(SCCl)c2)c1 + hydrogen chloride (Cl): -1.167, -1.102, 18.6
CSc1cccc(N(C)Cc2cc(C(C)C)ccn2)c1 + chlorine (ClCl) → CSc1cccc(N(C)Cc2cc(C(C)C)c(Cl)cn2)c1 + hydrogen chloride (Cl): -1.218, -1.180, 20.0
CSc1cccc(S(=O)(=O)NC2CCN(C(N)=O)C2)n1 + chlorine (ClCl) → CSc1cc(Cl)cc(S(=O)(=O)NC2CCN(C(N)=O)C2)n1 + hydrogen chloride (Cl): -1.256, -1.227, 20.7
CSc1cccc(S(=O)(=O)NC2CCN(C(N)=O)C2)n1 + chlorine (ClCl) → CSc1cccc(S(=O)(=O)NC2(Cl)CCN(C(N)=O)C2)n1 + hydrogen chloride (Cl): -1.262, -1.222, 20.7